**Calculated vibrations (gas phase, harmonic)**

O=C(Nc1nccnc1Cc1cncnc1)[C@@H]1C[C@H]2CC[C@H]2N1, C16H18N6O:

Frequencies (harmonic, cm-1): 20, 27, 31, 53, 62, 76, 79, 103, 119, 138, 156, 204, 226, 257, 310, 342, 360, 388, 409, 432, 444, 472, 478, 513, 553, 599, 602, 616, 638, 657, 698, 726, 737, 744, 751, 775, 809, 816, 840, 851, 858, 876, 898, 919, 921, 924, 931, 942, 965, 985, 988, 1000, 1020, 1025, 1040, 1060, 1066, 1083, 1101, 1127, 1138, 1145, 1170, 1187, 1193, 1195, 1201, 1209, 1232, 1251, 1258, 1261, 1270, 1272, 1286, 1287, 1297, 1305, 1325, 1343, 1354, 1359, 1367, 1387, 1429, 1448, 1454, 1471, 1473, 1476, 1478, 1489, 1500, 1531, 1586, 1608, 1619, 1634, 1760, 3011, 3041, 3053, 3057, 3066, 3093, 3112, 3116, 3125, 3134, 3161, 3172, 3184, 3187, 3200, 3201, 3518, 3522
Zero-point energy: 210.2 kcal/mol
Entropy at 298.15 K (vibrations below 60 cm^-1 counted as 60): 599.3 J/(mol K)
Rotational constants (GHz): 0.468, 0.138, 0.114

O=C(Nc1nccnc1N[C@@H]1CCc2[nH]cnc21)c1ncsn1, C13H12N8OS:

Frequencies (harmonic, cm-1): 22, 26, 29, 44, 62, 70, 85, 115, 128, 163, 183, 207, 229, 247, 279, 325, 330, 418, 462, 472, 498, 504, 516, 525, 568, 593, 598, 622, 631, 648, 656, 662, 666, 700, 736, 762, 793, 803, 816, 823, 838, 849, 858, 879, 886, 895, 928, 953, 962, 966, 979, 986, 1047, 1080, 1105, 1110, 1139, 1171, 1186, 1204, 1219, 1251, 1253, 1267, 1276, 1280, 1295, 1319, 1361, 1362, 1366, 1382, 1395, 1404, 1456, 1471, 1485, 1488, 1493, 1511, 1533, 1554, 1572, 1578, 1638, 1649, 1756, 3041, 3066, 3074, 3084, 3134, 3182, 3210, 3234, 3258, 3515, 3566, 3680
Zero-point energy: 164.0 kcal/mol
Entropy at 298.15 K (vibrations below 60 cm^-1 counted as 60): 595.4 J/(mol K)
Rotational constants (GHz): 0.315, 0.154, 0.111

O=C(Nc1nccnc1O/C=N\O)c1cn[nH]c1, C9H8N6O3:

Frequencies (harmonic, cm-1): 18, 36, 46, 51, 58, 66, 116, 160, 199, 212, 238, 287, 321, 336, 409, 467, 476, 518, 565, 568, 580, 594, 602, 611, 635, 693, 732, 760, 797, 854, 857, 857, 883, 884, 901, 917, 949, 959, 971, 1001, 1050, 1105, 1121, 1160, 1173, 1201, 1223, 1258, 1307, 1317, 1347, 1367, 1387, 1400, 1438, 1451, 1489, 1504, 1558, 1599, 1624, 1646, 1726, 1778, 3196, 3216, 3227, 3264, 3282, 3623, 3682, 3844
Zero-point energy: 116.9 kcal/mol
Entropy at 298.15 K (vibrations below 60 cm^-1 counted as 60): 534.4 J/(mol K)
Rotational constants (GHz): 0.573, 0.289, 0.192

O=C(Nc1nccnn1)[C@@H]1CCCO1, C8H10N4O2:

Frequencies (harmonic, cm-1): 18, 36, 46, 77, 117, 189, 204, 238, 314, 352, 386, 468, 518, 552, 583, 637, 682, 707, 755, 799, 819, 875, 878, 892, 902, 930, 947, 962, 986, 1000, 1036, 1056, 1077, 1108, 1109, 1129, 1177, 1189, 1199, 1234, 1270, 1301, 1328, 1347, 1354, 1357, 1369, 1396, 1477, 1495, 1506, 1536, 1545, 1578, 1603, 1790, 3040, 3062, 3070, 3082, 3110, 3131, 3148, 3181, 3217, 3571
Zero-point energy: 118.7 kcal/mol
Entropy at 298.15 K (vibrations below 60 cm^-1 counted as 60): 458.2 J/(mol K)
Rotational constants (GHz): 1.739, 0.381, 0.338